Computed bond strengths (gas phase, 298.15 K, ±1.8 kJ/mol):

N#CC(N)(N)CB(O)O

bond: radicals formed; bond dissociation enthalpy (kJ/mol)
B-O: N#CC(N)(N)C[B]O + hydroxyl radical, [OH]; 636.9
O-H: N#CC(N)(N)CB([O])O + hydrogen atom, [H]; 487.7
C-C: [C]#N + N[C](N)CB(O)O; 460.6
C-B: [CH2]C(N)(N)C#N + O[B]O; 453.4
N-H: N#CC([NH])(N)CB(O)O + hydrogen atom, [H]; 429.3
C-H: N#CC(N)(N)[CH]B(O)O + hydrogen atom, [H]; 406.4
C-N: N#C[C](N)CB(O)O + amino radical, [NH2]; 311.2
C-C: N#C[C](N)N + [CH2]B(O)O; 301.3

N#CC(N)([SiH3])CN

C-C: [C]#N + NC[C](N)[SiH3]; 443.7
N-H: N#CC(N)([SiH3])C[NH] + hydrogen atom, [H]; 424.9
N-H: N#CC([NH])([SiH3])CN + hydrogen atom, [H]; 413.7
Si-H: N#CC(N)([SiH2])CN + hydrogen atom, [H]; 388.8
C-H: N#CC(N)([SiH3])[CH]N + hydrogen atom, [H]; 383.4
C-N: [CH2]C(N)([SiH3])C#N + amino radical, [NH2]; 363.4
C-N: N#C[C]([SiH3])CN + amino radical, [NH2]; 311.3
C-Si: N#C[C](N)CN + [SiH3]; 276.8
C-C: N#C[C](N)[SiH3] + [CH2]N; 268.8

N#CC(N)([SiH3])C[SiH3]

C-C: [C]#N + N[C]([SiH3])C[SiH3]; 433.6
N-H: N#CC([NH])([SiH3])C[SiH3] + hydrogen atom, [H]; 409.5
C-H: N#CC(N)([SiH3])[CH][SiH3] + hydrogen atom, [H]; 395.5
Si-H: N#CC(N)([SiH3])C[SiH2] + hydrogen atom, [H]; 386.4
Si-H: N#CC(N)([SiH2])C[SiH3] + hydrogen atom, [H]; 385.7
C-Si: [CH2]C(N)([SiH3])C#N + [SiH3]; 349.9
C-N: N#C[C]([SiH3])C[SiH3] + amino radical, [NH2]; 293.9
C-C: N#C[C](N)[SiH3] + [CH2][SiH3]; 273.0
C-Si: N#C[C](N)C[SiH3] + [SiH3]; 268.5